## Conformers, computed (gas phase, atoms numbered as in the SMILES, hydrogens last, from a machine-learned potential, ±0.4 kJ/mol)

### CP(C)[C@@H](O)[C@H](O)Cc1ccc(C(F)(F)F)cc1

| conformer | shape | ΔE (kJ/mol) |
| --- | --- | --- |
| 1 | C1-P2-C4-O5 160°; P2-C4-O5-H26 82°; P2-C4-C6-O7 -67°; C4-C6-O7-H28 59°; C4-C6-C8-C9 -63°; hydrogen bond O5-H···O7 2.24 Å | 0.00 |
| 2 | C1-P2-C4-O5 -49°; P2-C4-O5-H26 167°; P2-C4-C6-O7 -176°; C4-C6-O7-H28 173°; C4-C6-C8-C9 179°; hydrogen bond O5-H···O7 2.11 Å | 1.64 |
| 3 | C1-P2-C4-O5 -51°; P2-C4-O5-H26 162°; P2-C4-C6-O7 -175°; C4-C6-O7-H28 -73°; C4-C6-C8-C9 62°; hydrogen bond O5-H···O7 2.13 Å | 1.90 |
| 4 | C1-P2-C4-O5 -47°; P2-C4-O5-H26 55°; P2-C4-C6-O7 -178°; C4-C6-O7-H28 34°; C4-C6-C8-C9 53°; hydrogen bond O7-H···O5 2.12 Å | 5.33 |
| 5 | C1-P2-C4-O5 -33°; P2-C4-O5-H26 77°; P2-C4-C6-O7 -66°; C4-C6-O7-H28 79°; C4-C6-C8-C9 -60° | 7.38 |

### O=C(OCO)[C@@H]1CS[C@@H]2C[C@@H]3O[C@H](F)CC[C@@H]3[C@@H]21

| conformer | shape | ΔE (kJ/mol) |
| --- | --- | --- |
| 1 | O1-C2-O3-C4 -2°; C2-O3-C4-O5 67°; O3-C4-O5-H21 -73°; O1-C2-C6-C7 161°; hydrogen bond O5-H···O1 2.19 Å | 0.00 |
| 2 | O1-C2-O3-C4 0°; C2-O3-C4-O5 67°; O3-C4-O5-H21 -76°; O1-C2-C6-C7 -6°; hydrogen bond O5-H···O1 2.23 Å | 4.09 |
| 3 | O1-C2-O3-C4 -1°; C2-O3-C4-O5 67°; O3-C4-O5-H21 -74°; O1-C2-C6-C7 147°; hydrogen bond O5-H···O1 2.21 Å | 7.19 |
| 4 | O1-C2-O3-C4 4°; C2-O3-C4-O5 -70°; O3-C4-O5-H21 75°; O1-C2-C6-C7 32°; hydrogen bond O5-H···O1 2.22 Å | 7.33 |
| 5 | O1-C2-O3-C4 5°; C2-O3-C4-O5 173°; O3-C4-O5-H21 -78°; O1-C2-C6-C7 30° | 11.82 |

### O=C(OCO)[C@@H]1CS[C@H]2C[C@@H]3O[C@@H](F)CC[C@@H]3[C@H]21

| conformer | shape | ΔE (kJ/mol) |
| --- | --- | --- |
| 1 | O1-C2-O3-C4 2°; C2-O3-C4-O5 67°; O3-C4-O5-H21 -76°; O1-C2-C6-C7 37°; hydrogen bond O5-H···O1 2.22 Å | 0.00 |
| 2 | O1-C2-O3-C4 0°; C2-O3-C4-O5 -67°; O3-C4-O5-H21 75°; O1-C2-C6-C7 115°; hydrogen bond O5-H···O1 2.23 Å | 1.52 |
| 3 | O1-C2-O3-C4 2°; C2-O3-C4-O5 -67°; O3-C4-O5-H21 74°; O1-C2-C6-C7 -125°; C10 on C11 equatorial; F14 on C13 axial; C18 on C17 axial; hydrogen bond O5-H···O1 2.21 Å | 2.12 |
| 4 | O1-C2-O3-C4 0°; C2-O3-C4-O5 -69°; O3-C4-O5-H21 74°; O1-C2-C6-C7 118°; hydrogen bond O5-H···O1 2.25 Å | 4.94 |
| 5 | O1-C2-O3-C4 0°; C2-O3-C4-O5 -68°; O3-C4-O5-H21 75°; O1-C2-C6-C7 -15°; hydrogen bond O5-H···O1 2.23 Å | 6.67 |

### O=S(=O)(CCl)NCO

| conformer | shape | ΔE (kJ/mol) |
| --- | --- | --- |
| 1 | O1-S2-C4-Cl5 173°; O1-S2-N6-C7 142°; S2-N6-C7-O8 -72°; N6-C7-O8-H14 71° | 0.00 |
| 2 | O1-S2-C4-Cl5 -58°; O1-S2-N6-C7 -176°; S2-N6-C7-O8 -69°; N6-C7-O8-H14 -71° | 4.23 |
| 3 | O1-S2-C4-Cl5 -178°; O1-S2-N6-C7 -166°; S2-N6-C7-O8 -103°; N6-C7-O8-H14 71° | 4.84 |
| 4 | O1-S2-C4-Cl5 -173°; O1-S2-N6-C7 38°; S2-N6-C7-O8 74°; N6-C7-O8-H14 -177° | 8.31 |